# Computed conformers (isolated molecules, atoms numbered as in the SMILES, hydrogens last, ±0.1 kcal/mol)

## OCc1ccnc(Cc2coc(C#C[C@H]3N[C@@H](CO)C[C@H]3F)c2)n1

conformer,shape,ΔE (kcal/mol)
1,H25-O1-C2-C3 -4°; O1-C2-C3-C4 -178°; N6-C7-C8-C9 98°; C7-C8-C9-C10 -111°; N16-C17-C18-O19 58°; hydrogen bond O1-H···N24 1.99 Å,0.00
2,H25-O1-C2-C3 -2°; O1-C2-C3-C4 -177°; N6-C7-C8-C9 -95°; C7-C8-C9-C10 112°; N16-C17-C18-O19 -61°; hydrogen bond O1-H···N24 1.99 Å,0.56
3,H25-O1-C2-C3 -4°; O1-C2-C3-C4 -177°; N6-C7-C8-C9 -86°; C7-C8-C9-C10 -113°; N16-C17-C18-O19 -61°; hydrogen bond O1-H···N24 2.00 Å,0.71
4,H25-O1-C2-C3 3°; O1-C2-C3-C4 177°; N6-C7-C8-C9 96°; C7-C8-C9-C10 -110°; N16-C17-C18-O19 -56°; hydrogen bond O1-H···N24 1.99 Å,0.78
5,H25-O1-C2-C3 0°; O1-C2-C3-C4 179°; N6-C7-C8-C9 -83°; C7-C8-C9-C10 -116°; N16-C17-C18-O19 -175°; hydrogen bond O1-H···N24 1.99 Å,1.76

## OCc1ccnc(/N=N/[C@]2(C(F)F)CCS2)c1

conformer,shape,ΔE (kcal/mol)
1,H18-O1-C2-C3 180°; O1-C2-C3-C4 179°; N6-C7-N8-N9 -159°; N8-N9-C10-C11 128°; N9-C10-C11-F12 -63°,0.00
2,H18-O1-C2-C3 67°; O1-C2-C3-C4 30°; N6-C7-N8-N9 162°; N8-N9-C10-C11 123°; N9-C10-C11-F12 -179°,0.78
3,H18-O1-C2-C3 -66°; O1-C2-C3-C4 -32°; N6-C7-N8-N9 -167°; N8-N9-C10-C11 122°; N9-C10-C11-F12 55°,0.82
4,H18-O1-C2-C3 -178°; O1-C2-C3-C4 8°; N6-C7-N8-N9 158°; N8-N9-C10-C11 114°; N9-C10-C11-F12 -179°,0.91
5,H18-O1-C2-C3 178°; O1-C2-C3-C4 176°; N6-C7-N8-N9 32°; N8-N9-C10-C11 -95°; N9-C10-C11-F12 -56°,1.28